Bond lengths and angles, computed (isolated molecules, atoms numbered as in the SMILES, hydrogens last):

C=C/C=C\C(=O)CSC:

bond	length (Å)
C1=C2	1.341
C2-C3	1.451
C3=C4	1.348
C4-C5	1.478
C5=O6	1.219
C5-C7	1.512
C7-S8	1.809
S8-C9	1.801
C1-H10	1.083
C1-H11	1.080
C2-H12	1.079
C3-H13	1.085
C4-H14	1.082
C7-H15	1.088
C7-H16	1.089
C9-H17	1.087
C9-H18	1.088
C9-H19	1.087

angle	value (degrees)
C1-C2-C3	120.9
C2-C3-C4	127.7
C3-C4-C5	126.0
C4-C5-O6	124.4
C4-C5-C7	115.7
O6-C5-C7	119.9
C5-C7-S8	109.1
C7-S8-C9	99.3

C=C/C=C/C(=O)Cc1ccc(C#N)cc1:

bond	length (Å)
C1=C2	1.339
C2-C3	1.449
C3=C4	1.344
C4-C5	1.472
C5=O6	1.218
C5-C7	1.520
C7-C8	1.510
C8:C9	1.397
C9:C10	1.386
C10:C11	1.397
C11-C12	1.434
C12#N13	1.158
C11:C14	1.394
C14:C15	1.388
C15:C8	1.394
C1-H16	1.082
C1-H17	1.079
C2-H18	1.083
C3-H19	1.084
C4-H20	1.083
C7-H21	1.089
C7-H22	1.089
C9-H23	1.082
C10-H24	1.080
C14-H25	1.080
C15-H26	1.082

angle	value (degrees)
C1-C2-C3	122.8
C2-C3-C4	123.5
C3-C4-C5	124.7
C4-C5-O6	120.1
C4-C5-C7	119.8
O6-C5-C7	120.0
C5-C7-C8	111.2
C7-C8-C9	120.0
C7-C8-C15	120.9
C9-C8-C15	119.0
C8-C9-C10	120.6
C9-C10-C11	119.8
C10-C11-C12	120.1
C10-C11-C14	120.1

C=C/C=C\C(=O)Cc1ccc(C#N)cc1:

bond	length (Å)
C1=C2	1.340
C2-C3	1.450
C3=C4	1.349
C4-C5	1.478
C5=O6	1.217
C5-C7	1.523
C7-C8	1.507
C8:C9	1.393
C9:C10	1.388
C10:C11	1.394
C11-C12	1.434
C12#N13	1.158
C11:C14	1.397
C14:C15	1.385
C15:C8	1.397
C1-H16	1.080
C1-H17	1.082
C2-H18	1.079
C3-H19	1.085
C4-H20	1.083
C7-H21	1.088
C7-H22	1.091
C9-H23	1.082
C10-H24	1.080
C14-H25	1.080
C15-H26	1.082

angle	value (degrees)
C1-C2-C3	120.8
C2-C3-C4	127.6
C3-C4-C5	126.2
C4-C5-O6	124.4
C4-C5-C7	115.1
O6-C5-C7	120.5
C5-C7-C8	110.1
C7-C8-C9	121.4
C7-C8-C15	119.6
C9-C8-C15	119.0
C8-C9-C10	120.8
C9-C10-C11	119.6
C10-C11-C12	119.9
C10-C11-C14	120.1

C=C/C=C\C(=O)Cc1ccc(Cl)cc1:

bond	length (Å)
C1=C2	1.341
C2-C3	1.450
C3=C4	1.348
C4-C5	1.479
C5=O6	1.217
C5-C7	1.520
C7-C8	1.508
C8:C9	1.396
C9:C10	1.388
C10:C11	1.389
C11-Cl12	1.731
C11:C13	1.387
C13:C14	1.391
C14:C8	1.392
C1-H15	1.083
C1-H16	1.080
C2-H17	1.079
C3-H18	1.085
C4-H19	1.083
C7-H20	1.088
C7-H21	1.091
C9-H22	1.082
C10-H23	1.080
C13-H24	1.080
C14-H25	1.082

angle	value (degrees)
C1-C2-C3	120.8
C2-C3-C4	127.6
C3-C4-C5	126.3
C4-C5-O6	124.2
C4-C5-C7	115.1
O6-C5-C7	120.6
C5-C7-C8	110.3
C7-C8-C9	119.8
C7-C8-C14	121.5
C9-C8-C14	118.7
C8-C9-C10	121.0
C9-C10-C11	119.2
C10-C11-Cl12	119.4
C10-C11-C13	121.0